One bond to hydrogen stretched or pressed: calculated positions (Å) and forces (kcal/mol/Å, ±0.2); atoms in the order of the SMILES, hydrogens last

| molecule | bond | relaxed length (Å) | length (Å) | force on H, away from its neighbour (kcal/mol/Å) | energy above the relaxed shape (kcal/mol) |
| --- | --- | --- | --- | --- | --- |
| COC[C@H]1CC[C@H](c2cccs2)C1 | C1–H15 | 1.095 | 1.204 | -58.2 | 3.6 |
| C=CC[C@H]1CC[C@@H](C=O)C1 | C10–H24 | 1.089 | 1.307 | -90.1 | 12.1 |
| CP(C)c1cc(-c2ccc(Cl)cc2)no1 | C8–H23 | 1.080 | 0.950 | 155.1 | 8.9 |
| C=C(CO/C=C\[SiH3])N(C)C | C1–H12 | 1.078 | 0.948 | 157.7 | 9.0 |
| NCc1cccc(CC2CCC2)c1 | C11–H26 | 1.087 | 1.305 | -90.5 | 12.1 |
| COC/C=C/C(F)(F)F | C3–H14 | 1.099 | 1.010 | 81.5 | 3.3 |

# COC[C@H]1CC[C@H](c2cccs2)C1

atom x y z Fx Fy Fz
C1 1.312 1.423 -3.437 13.2 48.9 -2.6
O2 0.886 1.165 -2.121 1.4 2.0 -4.1
C3 1.907 1.425 -1.182 0.5 0.2 1.3
C4 1.394 1.115 0.210 -0.2 0.4 0.0
C5 0.197 2.015 0.607 0.2 -0.3 -0.1
C6 -0.853 1.065 1.181 -0.4 -0.1 0.0
C7 -0.643 -0.216 0.363 -0.2 0.3 -0.2
C8 -1.359 -1.417 0.896 0.5 -0.3 0.2
C9 -0.859 -2.519 1.535 0.1 0.3 -0.3
C10 -1.865 -3.446 1.931 0.3 -0.5 0.3
C11 -3.118 -3.034 1.585 -0.2 0.3 -0.1
S12 -3.076 -1.524 0.778 -0.2 0.4 0.1
C13 0.881 -0.335 0.341 -0.1 -0.4 -0.1
H14 2.164 0.791 -3.707 0.4 2.9 0.3
H15 1.633 2.576 -3.572 -15.2 -55.9 6.0
H16 0.480 1.204 -4.099 0.0 2.3 -0.1
H17 2.215 2.477 -1.249 -0.3 -0.3 -0.4
H18 2.783 0.804 -1.411 0.0 0.1 -0.1
H19 2.230 1.275 0.893 0.0 0.0 -0.3
H20 -0.200 2.497 -0.287 0.1 0.1 0.1
H21 0.485 2.797 1.308 0.0 0.0 0.0
H22 -0.649 0.844 2.232 0.1 0.1 0.0
H23 -1.869 1.452 1.113 0.1 -0.1 -0.1
H24 -0.979 -0.018 -0.659 0.1 -0.1 0.2
H25 0.195 -2.672 1.710 -0.1 -0.1 0.0
H26 -1.664 -4.373 2.445 -0.1 0.1 -0.1
H27 -4.057 -3.533 1.756 0.0 -0.1 0.0
H28 1.237 -0.978 -0.462 0.0 0.1 0.1
H29 1.220 -0.758 1.288 0.1 0.0 0.1

# C=CC[C@H]1CC[C@@H](C=O)C1

atom x y z Fx Fy Fz
C1 0.806 2.809 2.101 0.4 -0.7 0.0
C2 1.432 1.751 1.588 -0.1 0.1 0.1
C3 1.253 1.252 0.188 0.2 -0.3 -0.1
C4 0.707 -0.171 0.137 4.0 -1.9 -0.3
C5 -0.696 -0.334 0.720 -0.8 0.8 -1.3
C6 -1.131 -1.694 0.187 0.1 -0.2 0.5
C7 -0.635 -1.673 -1.279 2.4 -3.2 -1.5
C8 -1.775 -1.217 -2.155 0.0 1.2 -0.6
O9 -1.814 -0.187 -2.783 0.1 -0.5 0.5
C10 0.568 -0.716 -1.295 65.1 -36.1 -22.2
H11 0.117 3.393 1.505 -0.4 0.3 -0.3
H12 0.968 3.120 3.122 0.1 0.1 0.2
H13 2.114 1.187 2.217 -0.1 0.1 -0.2
H14 0.574 1.913 -0.356 0.0 0.2 -0.1
H15 2.214 1.276 -0.333 -0.2 0.0 -0.1
H16 1.380 -0.826 0.702 -0.3 0.4 0.2
H17 -0.723 -0.267 1.806 0.3 0.0 -0.2
H18 -1.345 0.452 0.320 0.1 -0.4 0.3
H19 -2.204 -1.877 0.267 0.1 0.1 -0.2
H20 -0.621 -2.488 0.734 0.0 0.0 -0.1
H21 -0.384 -2.685 -1.608 -0.5 0.5 0.2
H22 -2.642 -1.905 -2.167 0.4 0.0 0.1
H23 0.360 0.102 -1.986 4.0 -2.0 -2.0
H24 1.660 -1.308 -1.700 -75.2 41.7 27.0

# CP(C)c1cc(-c2ccc(Cl)cc2)no1

atom x y z Fx Fy Fz
C1 -1.025 4.079 0.666 0.0 0.2 0.1
P2 0.570 3.259 1.064 0.1 0.3 0.5
C3 0.405 3.151 2.891 -0.2 -0.2 -0.3
C4 0.118 1.552 0.637 -0.1 -0.6 -0.4
C5 0.732 0.645 -0.165 -0.2 0.0 0.2
C6 -0.110 -0.504 -0.117 0.0 0.8 0.3
C7 0.053 -1.790 -0.804 2.0 -1.6 -1.7
C8 -0.960 -2.751 -0.764 126.5 -29.4 -75.9
C9 -0.807 -3.965 -1.418 1.6 0.9 -0.2
C10 0.367 -4.218 -2.116 0.6 -0.7 -0.5
Cl11 0.561 -5.732 -2.933 0.0 0.2 0.0
C12 1.387 -3.280 -2.169 -0.1 0.3 0.2
C13 1.222 -2.067 -1.511 0.7 0.5 0.0
N14 -1.147 -0.291 0.662 0.0 -0.4 -0.2
O15 -1.012 1.004 1.142 0.0 -0.3 -0.1
H16 -1.174 4.076 -0.412 0.0 0.1 -0.2
H17 -1.869 3.587 1.148 0.1 0.0 0.1
H18 -0.971 5.115 0.999 0.0 -0.4 -0.1
H19 0.486 4.156 3.302 0.0 0.3 0.1
H20 1.219 2.552 3.295 0.3 -0.2 0.0
H21 -0.547 2.714 3.189 -0.1 0.0 0.0
H22 1.645 0.789 -0.712 0.1 0.1 -0.1
H23 -1.759 -2.565 -0.284 -130.6 29.9 78.1
H24 -1.587 -4.710 -1.391 -0.2 0.1 0.1
H25 2.293 -3.496 -2.716 -0.3 0.0 0.2
H26 2.019 -1.338 -1.547 0.1 -0.1 -0.2

# C=C(CO/C=C\[SiH3])N(C)C

atom x y z Fx Fy Fz
C1 0.979 0.691 2.467 -29.4 -143.4 -41.4
C2 0.140 0.360 1.466 0.5 -4.0 0.5
C3 -0.151 -1.097 1.220 0.3 0.5 -0.5
O4 -0.009 -1.485 -0.145 -0.1 -0.2 -0.1
C5 1.229 -1.305 -0.672 -0.3 -0.4 -0.6
C6 1.451 -1.534 -1.970 0.6 0.3 0.4
Si7 0.094 -2.038 -3.122 -0.3 -0.1 0.0
N8 -0.455 1.260 0.599 0.1 0.1 0.5
C9 -1.800 0.977 0.130 -0.6 0.4 -0.2
C10 -0.209 2.659 0.862 0.0 -0.1 0.5
H11 1.482 -0.090 3.014 -0.6 -2.0 -0.7
H12 1.156 1.588 2.717 29.3 149.4 41.1
H13 -1.181 -1.342 1.471 -0.5 -0.3 0.1
H14 0.506 -1.698 1.851 -0.1 0.2 -0.1
H15 1.989 -0.975 0.028 0.1 0.1 0.2
H16 2.467 -1.391 -2.313 -0.4 0.0 0.1
H17 0.618 -2.053 -4.503 0.1 0.0 0.0
H18 -0.425 -3.385 -2.808 0.0 0.1 0.0
H19 -1.036 -1.088 -3.059 0.0 0.0 0.0
H20 -2.030 1.655 -0.690 0.1 -0.3 0.3
H21 -2.553 1.119 0.916 0.2 -0.1 -0.1
H22 -1.863 -0.037 -0.251 0.0 0.0 -0.1
H23 -0.649 2.993 1.811 0.0 -0.2 -0.3
H24 0.862 2.847 0.895 0.5 -0.2 0.3
H25 -0.638 3.247 0.053 0.1 0.1 0.3

# NCc1cccc(CC2CCC2)c1

atom x y z Fx Fy Fz
N1 3.504 0.948 2.615 -0.3 -0.4 0.8
C2 3.124 -0.136 1.705 0.1 -0.4 -0.1
C3 1.643 -0.413 1.638 -0.2 0.5 0.1
C4 1.057 -1.361 2.473 0.3 -0.1 -0.1
C5 -0.320 -1.559 2.454 -0.1 -0.4 0.2
C6 -1.119 -0.812 1.598 -0.7 -0.4 0.2
C7 -0.556 0.141 0.749 0.1 0.5 -0.3
C8 -1.415 0.900 -0.223 -0.2 -0.3 -0.1
C9 -1.677 0.101 -1.487 -0.7 -1.8 -2.1
C10 -0.503 -0.168 -2.455 2.3 2.4 -2.4
C11 -1.492 0.017 -3.628 26.2 39.5 -61.7
C12 -2.421 0.779 -2.659 -0.1 1.9 -2.4
C13 0.825 0.326 0.782 0.6 -0.4 0.1
H14 3.163 0.737 3.546 0.3 0.2 -0.6
H15 3.032 1.800 2.336 0.0 0.2 0.0
H16 3.496 0.119 0.713 0.0 0.1 0.0
H17 3.650 -1.037 2.022 -0.1 0.3 -0.1
H18 1.680 -1.947 3.137 0.0 0.0 0.0
H19 -0.768 -2.297 3.105 0.0 0.2 -0.1
H20 -2.191 -0.970 1.586 0.1 0.1 0.0
H21 -2.368 1.157 0.247 0.0 0.0 -0.1
H22 -0.926 1.838 -0.497 0.2 0.5 0.1
H23 -2.166 -0.844 -1.235 0.3 0.6 0.0
H24 0.216 0.653 -2.419 -0.3 -0.5 0.5
H25 0.033 -1.111 -2.369 -0.1 -0.3 -0.4
H26 -1.068 0.645 -4.690 -29.9 -44.9 72.7
H27 -1.930 -0.935 -3.928 1.7 2.6 -4.0
H28 -2.212 1.849 -2.675 0.0 0.3 0.4
H29 -3.496 0.624 -2.743 0.4 0.0 -0.5
H30 1.275 1.062 0.125 -0.1 0.1 -0.1

# COC/C=C/C(F)(F)F

atom x y z Fx Fy Fz
C1 2.031 -1.073 -1.651 -0.5 0.1 -0.6
O2 1.220 -0.427 -0.695 3.0 0.2 2.0
C3 -0.141 -0.663 -0.933 17.6 -26.4 68.8
C4 -0.975 0.018 0.096 -0.1 -0.7 1.6
C5 -0.475 0.749 1.085 0.3 0.3 0.5
C6 -1.336 1.418 2.097 0.0 0.2 -0.4
F7 -2.641 1.193 1.906 0.3 0.0 0.3
F8 -1.159 2.747 2.084 0.0 0.1 0.1
F9 -1.041 1.005 3.338 -0.1 -0.1 -0.1
H10 3.063 -0.853 -1.400 0.1 0.2 -0.1
H11 1.877 -2.155 -1.631 0.1 0.0 0.1
H12 1.818 -0.706 -2.660 0.4 -0.2 0.0
H13 -0.354 -1.741 -0.916 0.3 -0.8 2.0
H14 -0.404 -0.328 -1.849 -20.6 27.3 -74.0
H15 -2.046 -0.110 0.004 -0.2 0.1 0.0
H16 0.588 0.897 1.205 -0.3 -0.2 0.0